Calculated positions (Å), molecules relaxed and distorted. Atoms in the order of the SMILES, hydrogens last

CP(C)/C=N/OC(=O)CC1CC1

1.58 eV higher:
26
positions
C 3.95 -2.49 -1.07
P 3.75 -1.38 0.38
C 3.99 0.21 -0.35
C 1.99 -1.39 0.40
N 1.25 -0.32 0.40
O -0.09 -0.57 0.66
C -0.81 0.63 0.65
O -0.32 1.72 0.56
C -2.29 0.30 0.86
C -3.22 1.44 0.77
C -3.70 1.82 -0.62
C -4.62 1.14 0.32
H 3.44 -2.11 -1.96
H 4.93 -2.57 -1.28
H 3.56 -3.49 -0.95
H 3.50 0.51 -1.13
H 5.14 0.34 -0.43
H 3.82 0.95 0.43
H 1.37 -2.33 0.56
H -2.52 -0.57 0.02
H -2.34 -0.26 1.81
H -3.01 2.35 1.31
H -3.42 1.29 -1.54
H -3.80 2.95 -0.79
H -4.94 0.18 0.17
H -5.38 1.84 0.79

Relaxed:
26
positions
C 3.92 -2.48 -1.10
P 3.73 -1.44 0.41
C 4.05 0.22 -0.27
C 1.91 -1.41 0.47
N 1.29 -0.30 0.44
O -0.10 -0.54 0.60
C -0.84 0.61 0.62
O -0.39 1.71 0.52
C -2.29 0.25 0.82
C -3.20 1.44 0.71
C -3.69 1.85 -0.65
C -4.63 1.22 0.34
H 3.39 -2.06 -1.95
H 4.98 -2.57 -1.33
H 3.54 -3.49 -0.90
H 3.47 0.41 -1.17
H 5.12 0.30 -0.50
H 3.80 0.97 0.47
H 1.37 -2.35 0.60
H -2.56 -0.51 0.08
H -2.38 -0.24 1.79
H -2.98 2.24 1.40
H -3.38 1.25 -1.49
H -3.80 2.90 -0.85
H -4.95 0.20 0.15
H -5.38 1.85 0.80

O=C(O)Cc1cc(-c2ccc(F)cc2)on1

Relaxed:
24
positions
O 3.05 -0.46 2.27
C 3.84 -0.34 1.37
O 5.17 -0.32 1.57
C 3.52 -0.24 -0.10
C 2.10 0.11 -0.38
C 0.91 -0.43 0.15
C -0.08 0.25 -0.50
C -1.53 0.21 -0.44
C -2.30 1.03 -1.27
C -3.69 0.98 -1.21
C -4.29 0.10 -0.32
F -5.63 0.05 -0.27
C -3.55 -0.72 0.51
C -2.17 -0.66 0.45
O 0.48 1.13 -1.36
N 1.86 1.04 -1.27
H 5.31 -0.42 2.52
H 4.18 0.48 -0.57
H 3.76 -1.22 -0.53
H 0.81 -1.18 0.91
H -1.82 1.70 -1.96
H -4.30 1.60 -1.84
H -4.06 -1.39 1.19
H -1.58 -1.30 1.09

10.87 eV higher:
24
positions
O 2.98 -0.45 2.30
C 3.96 -0.44 1.33
O 5.15 -0.29 1.57
C 3.37 -0.29 -0.14
C 1.85 0.05 -0.44
C 1.00 -0.55 0.22
C -0.10 0.26 -0.51
C -1.63 0.32 -0.44
C -2.24 1.16 -1.20
C -3.64 1.21 -1.11
C -4.20 0.15 -0.43
F -5.47 0.00 -0.20
C -3.58 -0.91 0.39
C -2.25 -0.69 0.29
O 0.56 1.26 -1.34
N 1.84 1.19 -1.23
H 5.31 -0.28 2.53
H 4.03 0.68 -0.52
H 3.80 -1.27 -0.59
H 0.79 -1.05 0.78
H -1.68 1.74 -2.10
H -4.30 1.45 -1.96
H -4.03 -1.33 1.21
H -1.53 -1.28 1.04

COC(=O)/C=C/C=N\OC(F)(F)F

0.23 eV higher:
19
positions
C 2.09 -0.53 -3.79
O 1.11 -1.05 -2.87
C 1.02 -0.26 -1.80
O 1.59 0.77 -1.61
C 0.00 -0.81 -0.87
C -0.33 -0.18 0.30
C -1.33 -0.73 1.20
N -1.69 -0.28 2.30
O -1.03 0.97 2.57
C -1.49 1.44 3.78
F -1.28 0.62 4.80
F -2.79 1.74 3.77
F -0.84 2.58 3.97
H 3.05 -0.52 -3.30
H 1.77 0.44 -4.16
H 2.09 -1.27 -4.60
H -0.50 -1.77 -1.15
H 0.16 0.76 0.53
H -1.80 -1.68 0.96

Relaxed:
19
positions
C 2.09 -0.56 -3.81
O 1.13 -1.05 -2.86
C 0.99 -0.27 -1.78
O 1.60 0.76 -1.60
C -0.01 -0.84 -0.85
C -0.31 -0.20 0.29
C -1.30 -0.76 1.20
N -1.69 -0.27 2.32
O -1.03 0.95 2.59
C -1.48 1.44 3.78
F -1.24 0.62 4.79
F -2.78 1.69 3.76
F -0.82 2.57 3.98
H 3.07 -0.49 -3.35
H 1.79 0.41 -4.18
H 2.09 -1.29 -4.62
H -0.48 -1.77 -1.13
H 0.18 0.73 0.53
H -1.78 -1.69 0.96